Computed reaction enthalpies from bond strengths (gas phase, 298.15 K, bond dissociation enthalpies in kJ/mol, ±2 kJ/mol):

CC(=O)OCC(=O)O + bromine (BrBr) -> CC(=O)OCBr + O=C(O)Br: ΔH 3.9 kJ/mol
  broken: C-C in CC(=O)OCC(=O)O 375.9, Br-Br in bromine (BrBr) 192.5
  formed: C-Br in CC(=O)OCBr 276.8, C-Br in O=C(O)Br 287.7